# Bond dissociation enthalpies, calculated (gas phase, 298.15 K, some bonds left out, from a machine-learned potential, ±0.5 kcal/mol)

## CCC1CCC1N(C)C

| bond | radicals formed | bond dissociation enthalpy (kcal/mol) |
| --- | --- | --- |
| C-H | [CH2]CC1CCC1N(C)C + [H] (hydrogen atom) | 101.4 |
| C-H | CCC1C[CH]C1N(C)C + [H] (hydrogen atom) | 101.4 |
| C-H | CCC1[CH]CC1N(C)C + [H] (hydrogen atom) | 100.5 |
| C-H | CC[C]1CCC1N(C)C + [H] (hydrogen atom) | 100.3 |
| C-H | C[CH]C1CCC1N(C)C + [H] (hydrogen atom) | 97.8 |
| C-H | [CH2]N(C)C1CCC1CC + [H] (hydrogen atom) | 92.7 |
| C-H | CCC1CC[C]1N(C)C + [H] (hydrogen atom) | 92.4 |
| C-C | [CH2]C (ethyl radical) + CN(C)C1[CH]CC1 | 91.2 |
| C-C | [CH3] (methyl radical) + [CH2]C1CCC1N(C)C | 88.3 |
| C-N | CCC1[CH]CC1 + C[N]C | 83.0 |
| C-N | CCC1CCC1[N]C + [CH3] (methyl radical) | 78.5 |

## FC1CCCC(Cl)O1

| bond | radicals formed | bond dissociation enthalpy (kcal/mol) |
| --- | --- | --- |
| C-F | [F] (fluorine atom) + ClC1CCC[CH]O1 | 116.5 |
| C-H | FC1[CH]CCC(Cl)O1 + [H] (hydrogen atom) | 101.1 |
| C-H | FC1C[CH]CC(Cl)O1 + [H] (hydrogen atom) | 99.8 |
| C-H | F[C]1CCCC(Cl)O1 + [H] (hydrogen atom) | 98.2 |
| C-H | FC1CCC[C](Cl)O1 + [H] (hydrogen atom) | 95.8 |
| C-Cl | FC1CCC[CH]O1 + [Cl] (chlorine atom) | 83.1 |

## CCCNC(=O)CCN

| bond | radicals formed | bond dissociation enthalpy (kcal/mol) |
| --- | --- | --- |
| N-H | CCC[N]C(=O)CCN + [H] (hydrogen atom) | 108.2 |
| C-H | [CH2]CCNC(=O)CCN + [H] (hydrogen atom) | 101.4 |
| N-H | CCCNC(=O)CC[NH] + [H] (hydrogen atom) | 100.4 |
| C-H | C[CH]CNC(=O)CCN + [H] (hydrogen atom) | 99.8 |
| C-N | CCC[NH] + NCC[C]=O | 97.9 |
| C-N | [CH2]CC + [NH]C(=O)CCN | 97.1 |
| C-H | CCCNC(=O)[CH]CN + [H] (hydrogen atom) | 96.1 |
| C-H | CC[CH]NC(=O)CCN + [H] (hydrogen atom) | 92.8 |
| C-H | CCCNC(=O)C[CH]N + [H] (hydrogen atom) | 92.4 |
| C-C | [CH3] (methyl radical) + [CH2]CNC(=O)CCN | 90.4 |
| C-C | CCCN[C]=O + [CH2]CN | 90.1 |
| C-N | [CH2]CC(=O)NCCC + [NH2] (amino radical) | 88.3 |
| C-C | [CH2]C (ethyl radical) + [CH2]NC(=O)CCN | 82.0 |
| C-C | [CH2]C(=O)NCCC + [CH2]N | 81.3 |

## CCC1CN(O)CCO1

| bond | radicals formed | bond dissociation enthalpy (kcal/mol) |
| --- | --- | --- |
| C-H | [CH2]CC1CN(O)CCO1 + [H] (hydrogen atom) | 101.7 |
| C-H | C[CH]C1CN(O)CCO1 + [H] (hydrogen atom) | 100.1 |
| C-H | CCC1CN(O)C[CH]O1 + [H] (hydrogen atom) | 97.1 |
| C-H | CCC1[CH]N(O)CCO1 + [H] (hydrogen atom) | 96.4 |
| C-H | CCC1CN(O)[CH]CO1 + [H] (hydrogen atom) | 96.3 |
| C-H | CC[C]1CN(O)CCO1 + [H] (hydrogen atom) | 96.1 |
| C-C | [CH3] (methyl radical) + [CH2]C1CN(O)CCO1 | 90.9 |
| C-C | [CH2]C (ethyl radical) + ON1C[CH]OCC1 | 88.6 |
| O-H | CCC1CN([O])CCO1 + [H] (hydrogen atom) | 75.4 |
| N-O | CCC1C[N]CCO1 + [OH] (hydroxyl radical) | 62.8 |

## NN1CCOCC1

| bond | radicals formed | bond dissociation enthalpy (kcal/mol) |
| --- | --- | --- |
| C-H | NN1C[CH]OCC1 + [H] (hydrogen atom) | 96.9 |
| C-H | NN1[CH]COCC1 + [H] (hydrogen atom) | 93.9 |
| N-H | [NH]N1CCOCC1 + [H] (hydrogen atom) | 82.0 |
| N-N | [NH2] (amino radical) + C1COCC[N]1 | 63.8 |

## CC(Cl)P(C)C

| bond | radicals formed | bond dissociation enthalpy (kcal/mol) |
| --- | --- | --- |
| C-H | [CH2]C(Cl)P(C)C + [H] (hydrogen atom) | 101.5 |
| C-H | [CH2]P(C)C(C)Cl + [H] (hydrogen atom) | 98.5 |
| C-H | C[C](Cl)P(C)C + [H] (hydrogen atom) | 93.4 |
| C-C | [CH3] (methyl radical) + CP(C)[CH]Cl | 85.1 |
| C-Cl | C[CH]P(C)C + [Cl] (chlorine atom) | 80.9 |
| C-P | C[P]C(C)Cl + [CH3] (methyl radical) | 75.2 |
| C-P | C[CH]Cl + C[P]C | 70.2 |

## CN(CS)C(=O)CO

| bond | radicals formed | bond dissociation enthalpy (kcal/mol) |
| --- | --- | --- |
| O-H | CN(CS)C(=O)C[O] + [H] (hydrogen atom) | 110.0 |
| C-H | CN([CH]S)C(=O)CO + [H] (hydrogen atom) | 95.4 |
| C-N | C[N]CS + O=[C]CO | 94.8 |
| C-H | [CH2]N(CS)C(=O)CO + [H] (hydrogen atom) | 94.1 |
| C-O | [CH2]C(=O)N(C)CS + [OH] (hydroxyl radical) | 92.9 |
| C-N | [CH3] (methyl radical) + O=C(CO)[N]CS | 90.7 |
| S-H | CN(C[S])C(=O)CO + [H] (hydrogen atom) | 88.4 |
| C-N | C[N]C(=O)CO + [CH2]S | 86.2 |
| C-C | CN([C]=O)CS + [CH2]O | 85.6 |
| C-H | CN(CS)C(=O)[CH]O + [H] (hydrogen atom) | 84.8 |
| C-S | [CH2]N(C)C(=O)CO + [SH] (sulfanyl radical) | 68.4 |

## CC#CCN=CB(O)O

| bond | radicals formed | bond dissociation enthalpy (kcal/mol) |
| --- | --- | --- |
| B-O | CC#CCN=C[B]O + [OH] (hydroxyl radical) | 152.5 |
| C-C | [CH3] (methyl radical) + [C]#CCN=CB(O)O | 126.0 |
| O-H | CC#CCN=CB([O])O + [H] (hydrogen atom) | 116.1 |
| C-C | [C]#CC + [CH2]N=CB(O)O | 109.1 |
| C-B | [CH]=NCC#CC + O[B]O | 105.7 |
| C-H | CC#CCN=[C]B(O)O + [H] (hydrogen atom) | 95.8 |
| C-H | [CH2]C#CCN=CB(O)O + [H] (hydrogen atom) | 91.3 |
| C-H | CC#C[CH]N=CB(O)O + [H] (hydrogen atom) | 78.6 |
| C-N | [CH2]C#CC + [N]=CB(O)O | 61.0 |